## Bond strengths (computed, gas phase, 298.15 K, machine-learned potential, ±2 kJ/mol)

### CON=C(c1ccnnc1Br)N(C)C

bond	radicals formed	bond dissociation enthalpy (kJ/mol)
N-O	methoxy radical (C[O]) + CN(C)C(=[N])c1ccnnc1Br	233
C-O	methyl radical ([CH3]) + CN(C)C(=N[O])c1ccnnc1Br	282
C-N	C[N]C(=NOC)c1ccnnc1Br + methyl radical ([CH3])	295
C-Br	CON=C(c1[c]nncc1)N(C)C + bromine atom ([Br])	327
C-N	CON=[C]c1ccnnc1Br + C[N]C	376
C-H	[CH2]N(C)C(=NOC)c1ccnnc1Br + hydrogen atom ([H])	387
C-H	[CH2]ON=C(c1ccnnc1Br)N(C)C + hydrogen atom ([H])	408
C-C	CON=[C]N(C)C + Brc1[c]ccnn1	452
C-H	CON=C(c1c[c]nnc1Br)N(C)C + hydrogen atom ([H])	458
C-H	CON=C(c1[c]cnnc1Br)N(C)C + hydrogen atom ([H])	471

### O=[N+]([O-])C1CCN1

bond	radicals formed	bond dissociation enthalpy (kJ/mol)
C-N	O=[N+][O-] + [CH]1CCN1	261
C-H	O=[N+]([O-])[C]1CCN1 + hydrogen atom ([H])	365
C-H	O=[N+]([O-])C1C[CH]N1 + hydrogen atom ([H])	410
N-H	O=[N+]([O-])C1CC[N]1 + hydrogen atom ([H])	422
C-H	O=[N+]([O-])C1[CH]CN1 + hydrogen atom ([H])	429

### CCC#CC1(Cl)CCCCCC1

bond	radicals formed	bond dissociation enthalpy (kJ/mol)
C-Cl	CCC#C[C]1CCCCCC1 + chlorine atom ([Cl])	291
C-C	methyl radical ([CH3]) + [CH2]C#CC1(Cl)CCCCCC1	329
C-H	C[CH]C#CC1(Cl)CCCCCC1 + hydrogen atom ([H])	368
C-H	CCC#CC1(Cl)[CH]CCCCC1 + hydrogen atom ([H])	400
C-H	CCC#CC1(Cl)C[CH]CCCC1 + hydrogen atom ([H])	401
C-H	CCC#CC1(Cl)CC[CH]CCC1 + hydrogen atom ([H])	403
C-H	[CH2]CC#CC1(Cl)CCCCCC1 + hydrogen atom ([H])	428
C-C	[C]#CCC + Cl[C]1CCCCCC1	488
C-C	ethyl radical ([CH2]C) + [C]#CC1(Cl)CCCCCC1	522